A distorted molecule, computed positions (bohr) and forces (hartree/bohr, ±0.00018). Atoms in the order of the SMILES, hydrogens last

CCOC(=O)COC(C)=O:

Energy above the relaxed shape: 0.0094 hartree

20
positions, forces
C 2.127 3.605 -4.082 -0.0026 -0.0088 -0.0171
C 1.971 0.824 -4.956 0.0289 0.0121 0.1178
O -0.106 -0.376 -3.564 -0.0037 -0.0004 -0.0141
C 0.299 -1.087 -1.175 0.0050 0.0028 -0.0051
O 2.252 -0.857 -0.045 0.0012 -0.0003 0.0007
C -2.073 -2.291 -0.118 -0.0003 0.0008 -0.0008
O -1.805 -2.792 2.493 0.0001 0.0000 0.0001
C -1.806 -0.695 3.959 -0.0002 0.0004 -0.0004
C -1.247 -1.347 6.651 -0.0001 0.0004 0.0005
O -2.200 1.385 3.135 0.0000 -0.0004 0.0003
H 0.381 4.565 -4.592 0.0002 0.0018 0.0005
H 2.438 3.813 -2.063 0.0000 -0.0059 -0.0010
H 3.686 4.505 -5.083 -0.0002 0.0019 0.0003
H 1.634 0.589 -6.800 -0.0153 -0.0095 -0.0676
H 3.726 -0.143 -4.277 -0.0132 0.0057 -0.0138
H -3.675 -1.058 -0.490 -0.0001 0.0000 0.0001
H -2.371 -4.106 -1.031 0.0000 -0.0002 0.0000
H 0.724 -1.921 6.788 0.0000 0.0000 0.0000
H -2.411 -2.927 7.260 0.0001 0.0000 -0.0001
H -1.576 0.294 7.833 0.0001 -0.0003 -0.0002